Computed geometry (gas phase, Å, at the energy minimum)

**CO[C@H]1C=C([C@H]2CO2)C1, C7H10O2**

Rotational constants (GHz): 5.142, 0.789, 0.743

19
CO[C@H]1C=C([C@H]2CO2)C1
C -2.382 -0.081 -0.385
H 3.465 -0.527 1.201
H -1.743 0.671 -2.356
C 3.070 0.400 0.773
H -3.547 0.824 -2.024
H 1.272 -1.304 1.300
C -2.598 0.374 -1.762
C 0.875 -0.334 0.977
H 3.053 0.302 -0.317
H -0.969 0.114 2.395
C -0.535 -0.056 1.421
H 3.719 1.226 1.046
H 0.427 -1.292 -1.042
C -1.031 -0.140 0.177
C 0.312 -0.362 -0.487
H -3.194 0.031 0.323
O -2.654 -1.014 -1.444
O 1.787 0.687 1.282
H 0.672 0.479 -1.080

**CO[C@H]1C=C([C@@H]2CO2)C1, C7H10O2**

Rotational constants (GHz): 5.484, 0.763, 0.743

19
CO[C@H]1C=C([C@@H]2CO2)C1
O 1.223 1.664 0.768
H -1.151 -2.394 -3.276
C -0.762 -0.472 -0.391
H 2.916 2.216 1.723
H 1.210 -0.944 0.482
H -0.341 -0.748 -3.090
C 0.056 0.904 0.930
H -1.722 -2.376 -0.838
O -2.288 -0.913 -2.262
H -0.452 1.189 1.859
H -1.360 1.629 -0.830
H 1.509 2.013 2.790
H -0.145 -1.263 1.601
H 2.347 0.587 2.141
C -1.390 -1.447 -1.290
C -1.057 -1.470 -2.720
C -0.831 0.863 -0.284
C 0.200 -0.650 0.768
C 2.036 1.612 1.920